Conformers (calculated, gas phase, atoms numbered as in the SMILES, hydrogens last, machine-learned potential, ±0.4 kJ/mol)

CP(C)/N=C\C=C/c1cccs1

| conformer | shape | relative energy (kJ/mol) |
| --- | --- | --- |
| 1 | C1-P2-N4-C5 172°; N4-C5-C6-C7 -164°; C6-C7-C8-C9 -171° | 0.00 |
| 2 | C1-P2-N4-C5 170°; N4-C5-C6-C7 -161°; C6-C7-C8-C9 28° | 0.65 |
| 3 | C1-P2-N4-C5 172°; N4-C5-C6-C7 -164°; C6-C7-C8-C9 30° | 0.66 |

CP(C)/N=C\C=C\c1cccs1

| conformer | shape | relative energy (kJ/mol) |
| --- | --- | --- |
| 1 | C1-P2-N4-C5 -76°; N4-C5-C6-C7 176°; C6-C7-C8-C9 -179° | 0.00 |
| 2 | C1-P2-N4-C5 176°; N4-C5-C6-C7 -175°; C6-C7-C8-C9 1° | 4.23 |

CCc1ccc2nc(N(C)C)[nH]c2c1

| conformer | shape | relative energy (kJ/mol) |
| --- | --- | --- |
| 1 | C1-C2-C3-C4 84°; N7-C8-N9-C10 14° | 0.00 |
| 2 | C1-C2-C3-C4 175°; N7-C8-N9-C10 14° | 3.24 |

CN(C(=O)[C@H]1CCS1)c1ccc2cnccc2c1

| conformer | shape | relative energy (kJ/mol) |
| --- | --- | --- |
| 1 | C1-N2-C3-O4 -1°; N2-C3-C5-C6 166°; C1-N2-C9-C10 75° | 0.00 |
| 2 | C1-N2-C3-O4 -3°; N2-C3-C5-C6 -162°; C1-N2-C9-C10 -70° | 0.87 |
| 3 | C1-N2-C3-O4 -7°; N2-C3-C5-C6 -172°; C1-N2-C9-C10 116° | 1.30 |
| 4 | C1-N2-C3-O4 4°; N2-C3-C5-C6 165°; C1-N2-C9-C10 -125° | 3.58 |
| 5 | C1-N2-C3-O4 170°; N2-C3-C5-C6 -176°; C1-N2-C9-C10 146° | 6.94 |

N#Cc1cccc(/N=N/[C@H]2CCC[C@H]3CCC[C@H]4CCN[C@]342)n1

| conformer | shape | relative energy (kJ/mol) |
| --- | --- | --- |
| 1 | C6-C7-N8-N9 -19°; N8-N9-C10-C11 114°; N9 on C10 axial; C15 on C14 axial; N21 on C22 axial; C18 on C22 equatorial; C13 on C14 equatorial; C19 on C18 equatorial; N21 on C22 equatorial; C10 on C22 axial | 0.00 |
| 2 | C6-C7-N8-N9 16°; N8-N9-C10-C11 113°; N9 on C10 axial; C15 on C14 axial; N21 on C22 axial; C18 on C22 equatorial; C13 on C14 equatorial; C19 on C18 equatorial; N21 on C22 equatorial; C10 on C22 axial | 1.21 |
| 3 | C6-C7-N8-N9 25°; N8-N9-C10-C11 114°; N9 on C10 axial; C15 on C14 axial; N21 on C22 axial; C18 on C22 equatorial; C13 on C14 equatorial; C19 on C18 equatorial; N21 on C22 equatorial; C10 on C22 axial | 1.23 |
| 4 | C6-C7-N8-N9 -146°; N8-N9-C10-C11 112°; N9 on C10 axial; C15 on C14 axial; N21 on C22 axial; C18 on C22 equatorial; C13 on C14 equatorial; C19 on C18 equatorial; N21 on C22 equatorial; C10 on C22 axial | 4.03 |
| 5 | C6-C7-N8-N9 -146°; N8-N9-C10-C11 7°; N9 on C10 axial; C15 on C14 axial; N21 on C22 axial; C18 on C22 equatorial; C13 on C14 equatorial; C19 on C18 equatorial; N21 on C22 equatorial; C10 on C22 axial | 6.51 |

N#Cc1cccc(/N=N/[C@H]2CCC[C@H]3CCC[C@@H]4CCN[C@]342)n1

| conformer | shape | relative energy (kJ/mol) |
| --- | --- | --- |
| 1 | C6-C7-N8-N9 28°; N8-N9-C10-C11 137°; N9 on C10 equatorial; C15 on C14 equatorial; N21 on C22 equatorial; C18 on C22 axial; C13 on C14 axial; C19 on C18 equatorial; N21 on C22 axial; C10 on C22 equatorial | 0.00 |
| 2 | C6-C7-N8-N9 14°; N8-N9-C10-C11 135°; N9 on C10 equatorial; C15 on C14 equatorial; N21 on C22 equatorial; C18 on C22 axial; C13 on C14 axial; C19 on C18 equatorial; N21 on C22 axial; C10 on C22 equatorial | 0.36 |
| 3 | C6-C7-N8-N9 145°; N8-N9-C10-C11 127°; N9 on C10 equatorial; C15 on C14 equatorial; N21 on C22 equatorial; C18 on C22 axial; C13 on C14 axial; C19 on C18 equatorial; N21 on C22 axial; C10 on C22 equatorial | 2.77 |
| 4 | C6-C7-N8-N9 -145°; N8-N9-C10-C11 133°; N9 on C10 equatorial; C15 on C14 equatorial; N21 on C22 equatorial; C18 on C22 axial; C13 on C14 axial; C19 on C18 equatorial; N21 on C22 axial; C10 on C22 equatorial | 6.23 |